**Computed conformers (isolated molecules, atoms numbered as in the SMILES, hydrogens last, from a machine-learned potential, ±0.4 kJ/mol)**

**CN[C@@H]1N[C@H]2CCCC[C@@H]2[C@H]1CC(=O)c1cnncn1**

| conformer | shape | relative energy (kJ/mol) |
| --- | --- | --- |
| 1 | C1-N2-C3-N4 -71°; C10-C11-C12-C13 -174°; C11-C12-C13-O14 4°; C12-C13-C15-C16 -175°; N4 on C5 equatorial; C11 on C10 equatorial | 0.0 |
| 2 | C1-N2-C3-N4 -73°; C10-C11-C12-C13 -79°; C11-C12-C13-O14 -10°; C12-C13-C15-C16 178°; N4 on C5 equatorial; C11 on C10 equatorial | 9.9 |
| 3 | C1-N2-C3-N4 172°; C10-C11-C12-C13 -59°; C11-C12-C13-O14 109°; C12-C13-C15-C16 167°; N4 on C5 equatorial; C11 on C10 equatorial | 15.8 |
| 4 | C1-N2-C3-N4 170°; C10-C11-C12-C13 -83°; C11-C12-C13-O14 -15°; C12-C13-C15-C16 179°; N4 on C5 equatorial; C11 on C10 equatorial | 18.9 |
| 5 | C1-N2-C3-N4 -69°; C10-C11-C12-C13 171°; C11-C12-C13-O14 -111°; C12-C13-C15-C16 -166° | 20.8 |

**N#Cc1cccc(NC(=O)NC#CC2CC2)c1**

| conformer | shape | relative energy (kJ/mol) |
| --- | --- | --- |
| 1 | C6-C7-N8-C9 0°; C7-N8-C9-O10 0°; N8-C9-N11-C12 0° | 0.0 |
| 2 | C6-C7-N8-C9 2°; C7-N8-C9-O10 0°; N8-C9-N11-C12 0° | 0.0 |
| 3 | C6-C7-N8-C9 2°; C7-N8-C9-O10 -2°; N8-C9-N11-C12 -2° | 0.2 |
| 4 | C6-C7-N8-C9 180°; C7-N8-C9-O10 1°; N8-C9-N11-C12 0° | 1.6 |
| 5 | C6-C7-N8-C9 179°; C7-N8-C9-O10 0°; N8-C9-N11-C12 0° | 1.6 |